Conformers, computed (isolated molecules, atoms numbered as in the SMILES, hydrogens last, ±0.004 eV)

ONc1cc([C@@H](O)c2nccnn2)cc2ccnnc12:

conformer: shape | energy above the lowest (eV)
- 1: H21-O1-N2-C3 123°; O1-N2-C3-C4 -30°; C4-C5-C6-O7 160°; C5-C6-O7-H25 110°; C5-C6-C8-N9 70°; hydrogen bond O7-H···N13 1.99 Å | 0.000
- 2: H21-O1-N2-C3 -122°; O1-N2-C3-C4 31°; C4-C5-C6-O7 176°; C5-C6-O7-H25 87°; C5-C6-C8-N9 -90°; hydrogen bond O7-H···N9 2.15 Å | 0.009
- 3: H21-O1-N2-C3 -123°; O1-N2-C3-C4 30°; C4-C5-C6-O7 -45°; C5-C6-O7-H25 110°; C5-C6-C8-N9 70°; hydrogen bond O7-H···N13 2.01 Å | 0.020
- 4: H21-O1-N2-C3 56°; O1-N2-C3-C4 25°; C4-C5-C6-O7 159°; C5-C6-O7-H25 108°; C5-C6-C8-N9 71°; hydrogen bond O7-H···N13 1.99 Å | 0.102
- 5: H21-O1-N2-C3 122°; O1-N2-C3-C4 -29°; C4-C5-C6-O7 159°; C5-C6-O7-H25 -61°; C5-C6-C8-N9 -74° | 0.143

ONc1cc(CNc2ccccc2)cc2ncnnc12:

- 1: H21-O1-N2-C3 -120°; O1-N2-C3-C4 28°; C4-C5-C6-N7 23°; C5-C6-N7-C8 59°; C6-N7-C8-C9 -164° | 0.000
- 2: H21-O1-N2-C3 123°; O1-N2-C3-C4 -30°; C4-C5-C6-N7 56°; C5-C6-N7-C8 177°; C6-N7-C8-C9 17° | 0.019